# Electron affinities of radicals (calculated, gas phase, 298.15 K, ±0.6 kcal/mol)

radical	anion	electron affinity (kcal/mol)
CN(C)c1cccnc1C[NH]	CN(C)c1cccnc1C[NH-]	25.5
CN(C)c1cccnc1OS([O])(=O)=O	CN(C)c1cccnc1OS(=O)(=O)[O-]	89.1